Electron affinities of radicals (computed, gas phase, 298.15 K, from a machine-learned potential, ±0.5 kcal/mol)

radical: anion | electron affinity (kcal/mol)
[O]CCC=Cc1cccc(S)c1: [O-]CCC=Cc1cccc(S)c1 | 51.2
[O]CCC=Cc1cccc(C2CC2)c1: [O-]CCC=Cc1cccc(C2CC2)c1 | 55.0
OCCC=Cc1cccc([S])c1: OCCC=Cc1cccc([S-])c1 | 58.4